Calculated conformers of N#CC/C=C\C=C/[SiH3] (isolated molecules, atoms numbered as in the SMILES, hydrogens last, from a machine-learned potential, ±0.4 kJ/mol):

conformer  shape                                relative energy (kJ/mol)
1          C2-C3-C4-C5 -118°; C4-C5-C6-C7 179°  0.0
2          C2-C3-C4-C5 133°; C4-C5-C6-C7 54°    6.9
3          C2-C3-C4-C5 125°; C4-C5-C6-C7 -58°   8.7
4          C2-C3-C4-C5 125°; C4-C5-C6-C7 66°    11.4